Calculated bond strengths (gas phase, 298.15 K, machine-learned potential, ±0.4 kcal/mol):

CC(O)=CCN

bond: radicals formed; bond dissociation enthalpy (kcal/mol)
- C-C: methyl radical ([CH3]) + NCC=[C]O; 103.5
- C-O: C[C]=CCN + hydroxyl radical ([OH]); 113.8
- C-C: [CH]=C(C)O + [CH2]N; 99.4
- C-N: [CH2]C=C(C)O + amino radical ([NH2]); 73.9
- C-H: [CH2]C(O)=CCN + hydrogen atom ([H]); 89.5
- O-H: CC([O])=CCN + hydrogen atom ([H]); 86.4
- C-H: CC(O)=[C]CN + hydrogen atom ([H]); 113.8
- C-H: CC(O)=C[CH]N + hydrogen atom ([H]); 82.3
- N-H: CC(O)=CC[NH] + hydrogen atom ([H]); 100.2

CC(O)=CP(C)C

- C-C: methyl radical ([CH3]) + CP(C)C=[C]O; 104.0
- C-O: C[C]=CP(C)C + hydroxyl radical ([OH]); 111.3
- C-P: [CH]=C(C)O + C[P]C; 90.3
- C-P: C[P]C=C(C)O + methyl radical ([CH3]); 70.3
- C-H: [CH2]C(O)=CP(C)C + hydrogen atom ([H]); 90.5
- O-H: CC([O])=CP(C)C + hydrogen atom ([H]); 82.3
- C-H: CC(O)=[C]P(C)C + hydrogen atom ([H]); 104.7
- C-H: [CH2]P(C)C=C(C)O + hydrogen atom ([H]); 97.6

CC(O)=CS

- C-C: methyl radical ([CH3]) + O[C]=CS; 106.2
- C-O: C[C]=CS + hydroxyl radical ([OH]); 112.7
- C-S: [CH]=C(C)O + sulfanyl radical ([SH]); 91.6
- C-H: [CH2]C(O)=CS + hydrogen atom ([H]); 89.2
- O-H: CC([O])=CS + hydrogen atom ([H]); 76.4
- C-H: CC(O)=[C]S + hydrogen atom ([H]); 108.1
- S-H: CC(O)=C[S] + hydrogen atom ([H]); 71.8

CC=C(C)Br

- C-C: methyl radical ([CH3]) + [CH]=C(C)Br; 100.8
- C-C: CC=[C]Br + methyl radical ([CH3]); 101.2
- C-Br: C[C]=CC + bromine atom ([Br]); 80.2
- C-H: [CH2]C=C(C)Br + hydrogen atom ([H]); 86.4
- C-H: C[C]=C(C)Br + hydrogen atom ([H]); 106.1
- C-H: [CH2]C(Br)=CC + hydrogen atom ([H]); 89.2

CC=C(C)[N+](=O)[O-]

- C-C: methyl radical ([CH3]) + [CH]=C(C)[N+](=O)[O-]; 104.2
- C-C: CC=[C][N+](=O)[O-] + methyl radical ([CH3]); 108.5
- C-H: [CH2]C=C(C)[N+](=O)[O-] + hydrogen atom ([H]); 85.3
- C-H: C[C]=C(C)[N+](=O)[O-] + hydrogen atom ([H]); 108.9
- C-H: [CH2]C(=CC)[N+](=O)[O-] + hydrogen atom ([H]); 89.4
- C-N: C[C]=CC + O=[N+][O-]; 71.0

CCC(C)=CCCO

- C-C: methyl radical ([CH3]) + [CH2]C(C)=CCCO; 75.5
- C-C: ethyl radical ([CH2]C) + C[C]=CCCO; 97.1
- C-C: CC[C]=CCCO + methyl radical ([CH3]); 98.4
- C-C: [CH]=C(C)CC + [CH2]CO; 101.6
- C-C: [CH2]C=C(C)CC + [CH2]O; 72.1
- C-O: [CH2]CC=C(C)CC + hydroxyl radical ([OH]); 96.0
- C-H: [CH2]CC(C)=CCCO + hydrogen atom ([H]); 101.4
- C-H: C[CH]C(C)=CCCO + hydrogen atom ([H]); 85.6
- C-H: [CH2]C(=CCCO)CC + hydrogen atom ([H]); 87.5
- C-H: CCC(C)=[C]CCO + hydrogen atom ([H]); 107.8
- C-H: CCC(C)=C[CH]CO + hydrogen atom ([H]); 86.7
- C-H: CCC(C)=CC[CH]O + hydrogen atom ([H]); 95.1
- O-H: CCC(C)=CCC[O] + hydrogen atom ([H]); 106.3